Computed positions (Å), relaxed molecules. Atoms in the order of the SMILES, hydrogens last

COC(=O)/C(=C/OC(F)(F)F)C1CC1

{"atoms": ["C", "O", "C", "O", "C", "C", "O", "C", "F", "F", "F", "C", "C", "C", "H", "H", "H", "H", "H", "H", "H", "H", "H"],
 "positions": [[0.1, -3.45, 0.57], [0.49, -2.11, 0.26], [-0.5, -1.21, 0.34], [-1.63, -1.51, 0.66], [-0.07, 0.17, 0.0], [1.2, 0.34, -0.38], [1.66, 1.6, -0.7], [2.95, 1.66, -1.11], [3.23, 2.91, -1.38], [3.16, 0.93, -2.21], [3.79, 1.21, -0.18], [-1.01, 1.3, 0.08], [-2.47, 1.18, -0.3], [-2.1, 1.4, 1.13], [1.0, -4.05, 0.46], [-0.27, -3.51, 1.59], [-0.68, -3.79, -0.11], [1.92, -0.47, -0.44], [-0.55, 2.24, -0.18], [-2.84, 0.2, -0.57], [-2.89, 2.01, -0.86], [-2.26, 2.38, 1.56], [-2.22, 0.56, 1.79]]}

Double bonds: C3=O4, C5=C6

C5=C6 E: C3 and O7 on opposite sides

COC/C=C/C=N\[N+](=O)[O-]

{"atoms": ["C", "O", "C", "C", "C", "C", "N", "N", "O", "O", "H", "H", "H", "H", "H", "H", "H", "H"],
 "positions": [[-2.74, 0.38, 1.37], [-1.5, 0.17, 0.74], [-0.78, 1.37, 0.6], [0.53, 1.11, -0.06], [0.94, -0.09, -0.46], [2.24, -0.23, -1.1], [2.79, -1.3, -1.54], [1.98, -2.47, -1.35], [2.16, -3.08, -0.33], [1.24, -2.76, -2.27], [-3.23, -0.58, 1.44], [-3.37, 1.06, 0.78], [-2.61, 0.8, 2.37], [-0.61, 1.83, 1.58], [-1.35, 2.1, 0.01], [1.16, 1.98, -0.21], [0.32, -0.96, -0.31], [2.84, 0.66, -1.23]]}

Double bonds: C4=C5, C6=N7, N8=O9

C4=C5 E: C3 and C6 on opposite sides
C6=N7 Z: C5 and N8 on the same side

OC(O)(C[SiH3])C1CC1

{"atoms": ["O", "C", "O", "C", "Si", "C", "C", "C", "H", "H", "H", "H", "H", "H", "H", "H", "H", "H", "H", "H"],
 "positions": [[0.76, -1.08, -0.58], [-0.21, -0.25, 0.01], [-1.4, -0.97, 0.24], [0.24, 0.25, 1.38], [0.29, -1.09, 2.69], [-0.46, 0.88, -0.96], [0.64, 1.44, -1.8], [-0.46, 0.63, -2.44], [0.92, -1.81, 0.03], [-1.75, -1.21, -0.62], [1.23, 0.71, 1.27], [-0.44, 1.04, 1.71], [0.88, -2.32, 2.14], [1.15, -0.64, 3.81], [-1.05, -1.4, 3.22], [-1.2, 1.59, -0.59], [0.66, 2.5, -1.98], [1.6, 0.96, -1.72], [-0.2, -0.36, -2.77], [-1.19, 1.15, -3.04]]}

COCOO

{"atoms": ["C", "O", "C", "O", "O", "H", "H", "H", "H", "H", "H"],
 "positions": [[-1.4, 0.4, -0.25], [-0.36, -0.47, -0.65], [0.5, -0.81, 0.4], [1.3, 0.27, 0.81], [2.25, 0.51, -0.26], [-2.03, -0.08, 0.51], [-1.0, 1.33, 0.16], [-2.0, 0.62, -1.13], [-0.06, -1.07, 1.3], [1.12, -1.62, 0.04], [1.68, 0.91, -0.93]]}

COC[C@@H]1N[C@@H]1SC

{"atoms": ["C", "O", "C", "C", "N", "C", "S", "C", "H", "H", "H", "H", "H", "H", "H", "H", "H", "H", "H"],
 "positions": [[2.09, 1.44, 0.88], [0.74, 1.2, 0.55], [0.25, 0.06, 1.23], [-1.18, -0.13, 0.84], [-1.69, -1.5, 1.02], [-1.57, -0.96, -0.34], [-0.38, -1.78, -1.37], [-0.01, -0.39, -2.46], [2.2, 1.62, 1.96], [2.41, 2.33, 0.34], [2.73, 0.59, 0.6], [0.82, -0.83, 0.97], [0.32, 0.21, 2.31], [-1.84, 0.69, 1.07], [-2.66, -1.48, 1.31], [-2.48, -0.67, -0.84], [0.37, 0.44, -1.88], [-0.89, -0.09, -3.02], [0.75, -0.74, -3.16]]}

CSC(=O)CCCl

{"atoms": ["C", "S", "C", "O", "C", "C", "Cl", "H", "H", "H", "H", "H", "H", "H"],
 "positions": [[2.46, -0.87, -1.04], [0.84, -1.48, -0.58], [0.05, 0.07, -0.28], [0.61, 1.13, -0.38], [-1.42, -0.06, 0.09], [-1.82, 0.95, 1.14], [-1.06, 0.56, 2.71], [3.06, -1.74, -1.27], [2.39, -0.23, -1.91], [2.9, -0.32, -0.22], [-1.98, 0.15, -0.83], [-1.65, -1.07, 0.41], [-2.89, 0.95, 1.3], [-1.48, 1.95, 0.87]]}

Double bond: C3=O4

C[Si](C)(C)[C@@H]1CC[C@H](CO)C1

{"atoms": ["C", "Si", "C", "C", "C", "C", "C", "C", "C", "O", "C", "H", "H", "H", "H", "H", "H", "H", "H", "H", "H", "H", "H", "H", "H", "H", "H", "H", "H", "H", "H"],
 "positions": [[1.12, 3.14, 0.27], [0.9, 1.5, -0.61], [0.48, 1.79, -2.41], [2.48, 0.51, -0.49], [-0.5, 0.56, 0.21], [-0.25, 0.22, 1.71], [-0.55, -1.28, 1.86], [-1.46, -1.62, 0.68], [-1.54, -3.11, 0.4], [-2.41, -3.43, -0.67], [-0.83, -0.8, -0.45], [0.21, 3.73, 0.23], [1.92, 3.72, -0.19], [1.38, 2.99, 1.32], [1.25, 2.37, -2.91], [0.37, 0.85, -2.95], [-0.46, 2.34, -2.51], [2.76, 0.31, 0.55], [2.39, -0.45, -1.0], [3.3, 1.05, -0.95], [-1.4, 1.18, 0.15], [0.77, 0.44, 2.03], [-0.91, 0.81, 2.35], [-1.0, -1.53, 2.83], [0.37, -1.86, 1.77], [-2.47, -1.25, 0.87], [-1.94, -3.64, 1.27], [-0.53, -3.49, 0.21], [-2.05, -3.03, -1.47], [-1.48, -0.68, -1.31], [0.08, -1.31, -0.78]]}

C8 [C@H]: H26, C9, C11 anticlockwise seen from C7

COC(=O)C[N+](=O)[O-]

{"atoms": ["C", "O", "C", "O", "C", "N", "O", "O", "H", "H", "H", "H", "H"],
 "positions": [[1.84, 1.16, -0.97], [1.16, -0.03, -0.53], [-0.05, 0.2, 0.0], [-0.57, 1.27, 0.11], [-0.65, -1.12, 0.42], [-1.99, -0.88, 1.02], [-2.94, -0.89, 0.25], [-2.03, -0.67, 2.22], [1.97, 1.85, -0.14], [2.8, 0.82, -1.35], [1.27, 1.65, -1.76], [-0.03, -1.59, 1.18], [-0.78, -1.77, -0.44]]}

Double bonds: C3=O4, N6=O7